**Electron affinities of radicals, calculated (gas phase, 298.15 K, from a machine-learned potential, ±0.5 kcal/mol)**

radical: anion, electron affinity (kcal/mol)
- [NH]c1cocc1C1CC1: [NH-]c1cocc1C1CC1, 28.6